# Computed deprotonation enthalpies (isolated molecules, 298.15 K, machine-learned potential, ±0.5 kcal/mol)

## CCC(COC(C)=O)N=O

| ion formed | atom | deprotonation enthalpy (kcal/mol) |
| --- | --- | --- |
| [CH2-]C(=O)OCC(CC)N=O | C | 364.7 |

## CN(C)C(CS(C)=O)N=O

| ion formed | atom | deprotonation enthalpy (kcal/mol) |
| --- | --- | --- |
| CN(C)C([CH-]S(C)=O)N=O | C | 359.7 |
| [CH2-]S(=O)CC(N=O)N(C)C | C | 368.7 |